# Conformers (calculated, isolated molecules, atoms numbered as in the SMILES, hydrogens last, machine-learned potential, ±0.4 kJ/mol)

## COc1ccc(CC(=O)OC(=O)CCCO)cc1

conformer: shape | energy above the lowest (kJ/mol)
1: C1-O2-C3-C4 177°; C5-C6-C7-C8 -116°; C6-C7-C8-O9 -121°; C7-C8-O10-C11 -121°; C8-O10-C11-O12 6°; hydrogen bond O16-H···O12 2.24 Å | 0.00
2: C1-O2-C3-C4 -180°; C5-C6-C7-C8 -57°; C6-C7-C8-O9 133°; C7-C8-O10-C11 -46°; C8-O10-C11-O12 -15° | 4.69
3: C1-O2-C3-C4 -1°; C5-C6-C7-C8 -101°; C6-C7-C8-O9 -101°; C7-C8-O10-C11 -153°; C8-O10-C11-O12 -153°; hydrogen bond O16-H···O12 2.10 Å | 9.68
4: C1-O2-C3-C4 -1°; C5-C6-C7-C8 -67°; C6-C7-C8-O9 133°; C7-C8-O10-C11 -46°; C8-O10-C11-O12 -20° | 10.16
5: C1-O2-C3-C4 0°; C5-C6-C7-C8 -114°; C6-C7-C8-O9 -136°; C7-C8-O10-C11 45°; C8-O10-C11-O12 21° | 10.48

## F[C@H]1CC[C@H]2CCCCCC[C@H]2C1

1: F1 on C2 equatorial; C6 on C5 axial; C11 on C12 equatorial | 0.00
2: F1 on C2 equatorial; C6 on C5 axial; C11 on C12 equatorial | 2.28
3: F1 on C2 equatorial; C6 on C5 axial; C11 on C12 equatorial | 11.09
4: differs in other angles | 24.20

## F[C@H]1CC[C@H]2CCCCCC[C@@H]2C1

1: F1 on C2 axial; C6 on C5 equatorial; C11 on C12 equatorial | 0.00
2: F1 on C2 axial; C6 on C5 equatorial; C11 on C12 equatorial | 6.00
3: F1 on C2 axial; C6 on C5 equatorial; C11 on C12 equatorial | 6.30
4: differs in other angles | 17.22
5: differs in other angles | 21.28

## C#C[C@@H]1CC[C@H](CCCc2ccc[nH]2)CC1

1: C5-C6-C7-C8 -69°; C6-C7-C8-C9 171°; C7-C8-C9-C10 -63°; C8-C9-C10-C11 121°; C2 on C3 axial; C7 on C6 equatorial | 0.00
2: C5-C6-C7-C8 64°; C6-C7-C8-C9 57°; C7-C8-C9-C10 53°; C8-C9-C10-C11 -114° | 21.51
3: C5-C6-C7-C8 177°; C6-C7-C8-C9 -175°; C7-C8-C9-C10 62°; C8-C9-C10-C11 -113° | 21.60
4: C5-C6-C7-C8 176°; C6-C7-C8-C9 -178°; C7-C8-C9-C10 177°; C8-C9-C10-C11 -113° | 23.23

## C#C[C@@H]1CC[C@@H](CCCc2ccc[nH]2)CC1

1: C5-C6-C7-C8 -59°; C6-C7-C8-C9 -58°; C7-C8-C9-C10 -54°; C8-C9-C10-C11 116°; C2 on C3 equatorial; C7 on C6 equatorial | 0.00
2: C5-C6-C7-C8 -64°; C6-C7-C8-C9 -78°; C7-C8-C9-C10 61°; C8-C9-C10-C11 -117°; C2 on C3 equatorial; C7 on C6 equatorial | 1.10
3: C5-C6-C7-C8 -176°; C6-C7-C8-C9 174°; C7-C8-C9-C10 -62°; C8-C9-C10-C11 -75°; C2 on C3 equatorial; C7 on C6 equatorial | 2.74
4: C5-C6-C7-C8 -176°; C6-C7-C8-C9 73°; C7-C8-C9-C10 -65°; C8-C9-C10-C11 -62°; C2 on C3 equatorial; C7 on C6 equatorial | 2.82
5: C5-C6-C7-C8 65°; C6-C7-C8-C9 -176°; C7-C8-C9-C10 66°; C8-C9-C10-C11 45°; C2 on C3 equatorial; C7 on C6 equatorial | 6.97

## C#CON[C@H](O)CO[C@H](NC(C)=O)c1ncn[nH]1

1: C2-O3-N4-C5 -100°; O3-N4-C5-O6 -57°; N4-C5-O6-H22 52°; N4-C5-C7-O8 -180°; C5-C7-O8-C9 -102°; hydrogen bond N18-H···O6 2.08 Å | 0.00
2: C2-O3-N4-C5 -124°; O3-N4-C5-O6 -63°; N4-C5-O6-H22 66°; N4-C5-C7-O8 -81°; C5-C7-O8-C9 73°; hydrogen bond N18-H···O13 1.95 Å | 10.10
3: C2-O3-N4-C5 115°; O3-N4-C5-O6 60°; N4-C5-O6-H22 153°; N4-C5-C7-O8 -180°; C5-C7-O8-C9 77°; hydrogen bond O6-H···O13 1.92 Å | 11.59
4: C2-O3-N4-C5 -96°; O3-N4-C5-O6 -73°; N4-C5-O6-H22 157°; N4-C5-C7-O8 173°; C5-C7-O8-C9 76°; hydrogen bond O6-H···O13 1.87 Å | 13.40
5: C2-O3-N4-C5 -108°; O3-N4-C5-O6 -58°; N4-C5-O6-H22 71°; N4-C5-C7-O8 -52°; C5-C7-O8-C9 -55°; hydrogen bond N18-H···O13 2.01 Å | 15.45